Heats of reaction, computed (gas phase, 298.15 K, machine-learned potential, ±0.6 kcal/mol):

| reaction | reaction enthalpy (kcal/mol) |
| --- | --- |
| O=C(O)c1nc(Cl)cs1 ⇌ Clc1cscn1 + O=C=O | -6.2 |
| O=C(O)c1nc(Cl)cs1 + CO ⇌ COC(=O)c1nc(Cl)cs1 + O | -4.0 |
| O=C(O)c1nc(Cl)cs1 + ClCl ⇌ O=C(O)c1nc(Cl)c(Cl)s1 + Cl | -23.4 |
| O=C(O)c1nc(Cl)cs1 + C ⇌ Cc1nc(Cl)cs1 + O=CO | 5.1 |
| O=C(O)c1nc(O)cs1 + C ⇌ Cc1nc(O)cs1 + O=CO | 5.5 |
| O=C(O)c1nc(O)cs1 + O[N+](=O)[O-] ⇌ O=C(O)c1nc(O)c([N+](=O)[O-])s1 + O | -26.3 |
| O=C(O)c1nc(O)cs1 + CO ⇌ COC(=O)c1nc(O)cs1 + O | -4.4 |
| O=C(O)c1nc(O)cs1 + ClCl ⇌ O=C(O)c1nc(O)c(Cl)s1 + Cl | -23.0 |